**Reaction enthalpies from bond strengths, calculated (gas phase, 298.15 K, bond dissociation enthalpies in kJ/mol, ±1.9 kJ/mol)**

CC=CCC(C)C + O → CC=C(O)CC(C)C + [H][H]; broken C-H in CC=CCC(C)C 453, O-H in O 496; formed C-O in CC=C(O)CC(C)C 452, H-H in [H][H] 435; ΔH 949 - 887 = 62 kJ/mol

CC=CCC1CC1 + Br → BrC1CC1 + CC=CC; broken C-C in CC=CCC1CC1 350, Br-H in Br 365; formed C-Br in BrC1CC1 324, C-H in CC=CC 364; ΔH 715 - 688 = 27 kJ/mol

CC=CCC=O + C → CC=CC + CC=O; broken C-C in CC=CCC=O 392, C-H in C 438; formed C-C in CC=CC 424, C-H in CC=O 399; ΔH 830 - 823 = 7 kJ/mol

CC=CCCC#N + N → N#CN + CC=CCC; broken C-C in CC=CCCC#N 508, N-H in N 449; formed C-N in N#CN 489, C-H in CC=CCC 425; ΔH 957 - 914 = 43 kJ/mol

CC=CCS + C → CC=CCC + S; broken C-S in CC=CCS 253, C-H in C 438; formed C-C in CC=CCC 313, S-H in S 380; ΔH 691 - 693 = -2 kJ/mol